# Computed enthalpies of isomers (isolated molecules, 298.15 K)

## C18H33N3O (±0.04 eV)

isomer: ΔH relative to the lowest isomer listed (eV)
O=C(NC1CCCCC1)N[C@@H]1CCC[C@H]2CNCC[C@@H]2CC1: 0.000
C1CC[C@@H]2CNCCCN(C[C@@]34CCC[C@@H]3NCC4)[C@H]2OC1: 2.251

## C11H12FNO3 (±0.011 eV)

COc1ccc(CC(=O)O/N=C\CF)cc1: 0.000
COc1ccc(CC(=O)O/N=C/CF)cc1: 0.018